# Reaction enthalpies from bond strengths (calculated, isolated molecules, 298.15 K, bond dissociation enthalpies in kJ/mol, ±3 kJ/mol)

OCCc1ncccc1Oc1ccccc1 + Cl -> OCCl + Cc1ncccc1Oc1ccccc1: ΔH 30 kJ/mol
  broken: C-C in OCCc1ncccc1Oc1ccccc1 327, Cl-H in Cl 431
  formed: C-Cl in OCCl 348, C-H in Cc1ncccc1Oc1ccccc1 380